Bonds broken and formed, calculated (isolated molecules, 298.15 K, bond dissociation enthalpies in kJ/mol, from a machine-learned potential, ±2 kJ/mol):

CS(=O)(=O)CCN=O + CCl -> CCS(C)(=O)=O + O=NCCl
Broken: C-C in CS(=O)(=O)CCN=O 261.5, C-Cl in CCl 349.7
Formed: C-C in CCS(C)(=O)=O 390.5, C-Cl in O=NCCl 212.0
ΔH = 611.2 - 602.5 = 8.7 kJ/mol

CSCCN=O + [H][H] -> O=NCCS + C
Broken: S-C in CSCCN=O 307.3, H-H in [H][H] 435.4
Formed: S-H in O=NCCS 364.3, C-H in C 438.0
ΔH = 742.7 - 802.3 = -59.6 kJ/mol

C[Si](C)(C)CCN=O + C -> CN=O + CC[Si](C)(C)C
Broken: N-C in C[Si](C)(C)CCN=O 161.8, C-H in C 438.0
Formed: N-C in CN=O 165.8, C-H in CC[Si](C)(C)C 411.3
ΔH = 599.8 - 577.1 = 22.7 kJ/mol

N#CC(CCl)N=O + O -> N#CO + O=NCCCl
Broken: C-C in N#CC(CCl)N=O 350.0, O-H in O 496.4
Formed: C-O in N#CO 491.9, C-H in O=NCCCl 293.6
ΔH = 846.4 - 785.5 = 60.9 kJ/mol